# Geometry, computed (gas phase, Å, at the energy minimum)

27
C8H14FNOS2
H -2.4839 1.0550 0.6691
H -0.4152 -0.0643 -2.4892
C 1.1151 -0.8804 0.2489
H -1.5549 -2.0661 2.5877
F 1.9203 1.2396 0.7108
C -1.6855 0.4832 0.1902
H 2.0686 -1.5932 -1.4059
N 2.2803 -1.3867 -0.4390
S -0.1645 2.5484 -0.9707
H 2.0120 1.5985 -1.6060
H 0.4418 2.2067 1.8215
H -2.5605 -1.4331 0.4586
C 0.9207 0.6024 -0.0366
H 1.2729 -0.3741 -2.9026
S -0.3620 -1.8870 -0.1268
C -1.6363 -0.9345 0.7574
C 0.5516 0.4036 -2.6501
H 1.3046 -0.9485 1.3197
H -0.5635 -0.6010 2.6208
O -0.4120 1.7843 1.6768
H -1.9140 0.4212 -0.8706
H 2.5965 -2.2448 -0.0096
C -0.4093 1.2893 0.3814
H 0.4732 1.0698 -3.5078
C -1.5005 -1.0266 2.2706
C 1.0102 1.2068 -1.4481
H -2.3056 -0.4683 2.7495

Structure: C[C@H]1C[C@]2(O)S[C@H](C)[C@]2(F)[C@H](N)S1

27
C8H14FNOS2
H -1.4388 -2.2741 0.4260
C 0.0498 1.5651 -1.0626
H -1.7778 -2.0879 2.0161
H 3.3560 -2.7200 0.1250
H -3.4085 2.0134 -1.0125
C 2.2882 -2.5260 0.0363
H 2.2861 -0.9096 1.4769
H 0.2907 1.3105 -2.0936
C 1.9813 -1.1102 0.4513
H 0.2894 1.8435 1.3975
O 1.1760 1.6032 1.0873
C 0.5639 -0.5768 0.2233
S 2.6396 0.2554 -0.6216
H -2.1860 3.1722 -0.4719
C -2.3692 2.3175 -1.1231
H 1.9865 -2.7003 -0.9931
H 1.7548 -3.2224 0.6831
C 0.9928 0.8621 -0.1029
H -0.0993 -0.4257 2.2386
H 0.1831 2.6401 -0.9327
H -2.2104 2.6353 -2.1540
H -1.6727 0.3111 -1.4009
S -1.7453 0.7048 0.9508
C -1.4204 1.1764 -0.7948
N -1.0491 -2.0117 1.3211
C -0.5233 -0.6789 1.2695
F 0.0626 -1.1667 -0.9389

Structure: C[C@H]1C[C@]2(O)S[C@H](C)[C@@]2(F)[C@H](N)S1